# Isomers (computed, gas phase, 298.15 K)

## C12H12O4 (±1.1 kJ/mol)

isomer	ΔH relative to the lowest isomer listed (kJ/mol)
COC(=O)CC(=O)/C=C(/O)c1ccccc1	56
COC(=O)CC(=O)/C=C(\O)c1ccccc1	0

## C8H13FO (±1.9 kJ/mol)

isomer	ΔH relative to the lowest isomer listed (kJ/mol)
F[C@H](CC1CCC1)[C@@H]1CO1	30
OCC/C=C(\CF)C1CC1	0

## C9H7N3S (±1 kJ/mol)

isomer	ΔH relative to the lowest isomer listed (kJ/mol)
C(=C/c1csnn1)/c1cccnc1	14
C(=C\c1csnn1)/c1cccnc1	0

## C9H14F3NS2 (±1 kJ/mol)

isomer	ΔH relative to the lowest isomer listed (kJ/mol)
CSC(F)(F)[C@]1(F)CCN[C@H]2CCS[C@@H]21	26
CSC(F)(F)[C@]1(F)CCN[C@H]2CCS[C@H]21	12
CSC(F)(F)[C@]1(F)CCN[C@@H]2CCS[C@H]21	8
CSC(F)(F)[C@]1(F)CCN[C@@H]2CCS[C@@H]21	0

## C8H9ClO2 (±2 kJ/mol)

isomer	ΔH relative to the lowest isomer listed (kJ/mol)
CC#CC(=O)/C=C/[C@H](O)CCl	265
C#CCCC(=O)O[C@H](Cl)C=C	244
C#CC[C@H]1COC(=O)[C@@H]1CCl	176
C#CC[C@H]1C(=O)OC[C@@H]1CCl	175
CC#C[C@H]1COC(=O)[C@@H]1CCl	163
COC(=O)[C@@H]1C=C[C@@H](Cl)C=C1	108
O[C@H](Cl)COc1ccccc1	78
O=C(O)C[C@@H]1C=C[C@H](Cl)C=C1	56
OC(O)Cc1ccc(Cl)cc1	20
OC(O)(CCl)c1ccccc1	14
CC(O)(O)c1ccc(Cl)cc1	8
OC(O)(Cl)Cc1ccccc1	0

## C11H13FO (±1 kJ/mol)

isomer	ΔH relative to the lowest isomer listed (kJ/mol)
Cc1ccc(C[C@H](F)[C@H]2CO2)cc1	1
Cc1ccc(C[C@H](F)[C@@H]2CO2)cc1	0

## C9H14N4O (±3 kJ/mol)

isomer	ΔH relative to the lowest isomer listed (kJ/mol)
OCCC1(/N=C/c2cnn[nH]2)CCC1	313
C1CN[C@H]2c3nonc3CCN[C@@H]2C1	307
C(=N\[C@H]1CCCOCC1)/c1nnc[nH]1	217
C=CCN(CCC(C)=O)c1nnc[nH]1	216
CNCc1cc(C)nnc1C(=O)NC	158
CC(=O)NC[C@H](C)c1nncc(C)n1	119
O=C(NC1CCCCC1)c1c[nH]nn1	99
CC(=O)NC[C@H](C)c1cncnc1N	0

## C12H13N5O5 (±1.3 kJ/mol)

isomer	ΔH relative to the lowest isomer listed (kJ/mol)
COC(=O)n1cnc(OC(=O)[C@H]2N[C@@H](C=O)NC[C@@H]2C#N)c1	3
COC(=O)n1cnc(OC(=O)[C@H]2N[C@H](C=O)NC[C@H]2C#N)c1	3
COC(=O)n1cnc(OC(=O)[C@H]2N[C@@H](C=O)NC[C@H]2C#N)c1	0